# Calculated geometry and vibrations (gas phase, Å, at the energy minimum)

## CO/C(C[Si](C)(C)C)=N\CBr, C7H16BrNOSi

Frequencies (harmonic, cm-1): 22, 39, 54, 82, 121, 126, 146, 161, 170, 178, 197, 212, 222, 226, 247, 281, 316, 376, 474, 558, 615, 643, 672, 683, 687, 703, 719, 728, 785, 814, 824, 874, 876, 879, 944, 1065, 1126, 1140, 1168, 1179, 1211, 1245, 1272, 1290, 1293, 1299, 1321, 1454, 1458, 1459, 1463, 1469, 1473, 1477, 1487, 1503, 1512, 1515, 1685, 3022, 3026, 3029, 3048, 3074, 3094, 3105, 3108, 3110, 3110, 3112, 3124, 3130, 3133, 3164, 3184
Zero-point energy: 139.8 kcal/mol
Entropy at 298.15 K (vibrations below 60 cm^-1 counted as 60): 532.3 J/(mol K)
Rotational constants (GHz): 1.009, 0.396, 0.350

27
C7H16BrNOSi
C 1.6300 -0.1792 2.2494
O 1.0008 -1.2447 1.5471
C -0.2262 -1.0714 1.0062
C -0.8178 0.2905 0.9147
Si -0.4452 1.0705 -0.7822
C 1.3760 0.9213 -1.1660
C -1.4384 0.1668 -2.0674
C -0.9483 2.8661 -0.6828
N -0.8347 -2.0652 0.4810
C -0.1777 -3.3279 0.5119
Br 1.1786 -3.4615 -0.9228
H 1.7928 0.6808 1.6040
H 2.5880 -0.5732 2.5712
H 1.0471 0.1136 3.1216
H -0.4954 0.9497 1.7183
H -1.9007 0.1844 0.9718
H 1.5637 1.2404 -2.1928
H 1.9914 1.5439 -0.5148
H 1.7135 -0.1132 -1.0756
H -1.2527 0.5808 -3.0598
H -1.1732 -0.8904 -2.0767
H -2.5074 0.2399 -1.8640
H -0.3633 3.4029 0.0655
H -0.7991 3.3648 -1.6418
H -2.0022 2.9648 -0.4189
H -0.8756 -4.1211 0.2792
H 0.3762 -3.5334 1.4238

## CO/C(C[Si](C)(C)C)=N/CC(=O)O, C8H17NO3Si

Frequencies (harmonic, cm-1): 20, 29, 56, 72, 92, 116, 149, 155, 160, 167, 180, 203, 210, 215, 221, 259, 282, 292, 318, 460, 494, 556, 573, 639, 640, 680, 682, 687, 708, 717, 724, 795, 799, 818, 868, 871, 878, 890, 913, 998, 1042, 1112, 1158, 1180, 1184, 1234, 1245, 1247, 1292, 1293, 1300, 1322, 1368, 1439, 1454, 1456, 1458, 1459, 1465, 1470, 1473, 1478, 1483, 1495, 1512, 1719, 1847, 3025, 3028, 3031, 3038, 3054, 3057, 3090, 3107, 3110, 3112, 3113, 3114, 3118, 3121, 3132, 3171, 3550
Zero-point energy: 155.5 kcal/mol
Entropy at 298.15 K (vibrations below 60 cm^-1 counted as 60): 553.5 J/(mol K)
Rotational constants (GHz): 0.949, 0.402, 0.319

30
C8H17NO3Si
C -0.9135 -1.9632 2.4004
O -0.0849 -1.7924 1.2522
C -0.5977 -1.0506 0.2541
C 0.3725 -0.9013 -0.8622
Si 1.6779 0.4420 -0.5427
C 0.8325 2.0756 -0.2302
C 2.7387 0.5383 -2.0730
C 2.6995 -0.0402 0.9380
N -1.7622 -0.5487 0.3617
C -2.3007 0.2394 -0.7284
C -3.7079 0.7142 -0.3904
O -4.3575 1.3882 -1.1407
O -4.1525 0.3191 0.8056
H -0.3336 -2.5707 3.0861
H -1.8387 -2.4683 2.1319
H -1.1494 -1.0000 2.8483
H -0.1484 -0.6709 -1.7912
H 0.9071 -1.8436 -0.9929
H 0.1184 2.0046 0.5921
H 1.5691 2.8346 0.0389
H 0.3003 2.4335 -1.1125
H 2.1490 0.8167 -2.9473
H 3.2199 -0.4179 -2.2824
H 3.5242 1.2853 -1.9505
H 2.0902 -0.0808 1.8408
H 3.1540 -1.0221 0.8017
H 3.5006 0.6824 1.1009
H -2.3747 -0.3289 -1.6584
H -1.7092 1.1324 -0.9363
H -3.4231 -0.2067 1.1861

## CO/C(C[Si](C)(C)C)=N\CC(=O)O, C8H17NO3Si

Frequencies (harmonic, cm-1): 20, 30, 54, 72, 99, 120, 130, 151, 158, 166, 172, 194, 212, 221, 223, 226, 268, 287, 369, 391, 539, 560, 580, 620, 645, 679, 681, 686, 706, 715, 725, 790, 802, 814, 849, 871, 877, 884, 895, 993, 1066, 1129, 1144, 1174, 1180, 1214, 1234, 1250, 1292, 1292, 1299, 1320, 1348, 1438, 1456, 1457, 1459, 1461, 1463, 1470, 1474, 1477, 1488, 1513, 1516, 1724, 1846, 3026, 3028, 3030, 3047, 3050, 3072, 3090, 3108, 3110, 3111, 3112, 3113, 3121, 3129, 3132, 3165, 3553
Zero-point energy: 155.3 kcal/mol
Entropy at 298.15 K (vibrations below 60 cm^-1 counted as 60): 555.6 J/(mol K)
Rotational constants (GHz): 1.022, 0.380, 0.313

30
C8H17NO3Si
C 1.3544 -2.0739 1.5494
O 1.5917 -0.7039 1.2417
C 0.5473 0.1412 1.0662
C -0.8367 -0.3922 0.9221
Si -1.3148 -0.6429 -0.9008
C -0.0216 -1.6755 -1.7674
C -2.9640 -1.5140 -0.9269
C -1.4340 1.0302 -1.7057
N 0.7804 1.3857 0.9469
C 2.1555 1.8423 1.0206
C 2.2156 3.3483 0.8155
O 3.2469 3.9620 0.8206
O 1.0268 3.9309 0.6271
H 0.8138 -2.5748 0.7493
H 2.3376 -2.5196 1.6535
H 0.8114 -2.1747 2.4877
H -1.5212 0.3576 1.3183
H -0.9891 -1.3123 1.4832
H -0.0214 -2.7100 -1.4213
H -0.2192 -1.6921 -2.8405
H 0.9804 -1.2676 -1.6239
H -2.9009 -2.4981 -0.4603
H -3.7229 -0.9384 -0.3953
H -3.3119 -1.6541 -1.9513
H -2.1989 1.6448 -1.2293
H -1.6937 0.9308 -2.7608
H -0.4874 1.5667 -1.6383
H 2.6124 1.6195 1.9862
H 2.7874 1.3797 0.2605
H 0.3760 3.2045 0.6733

## CO/C(C[Si](C)(C)C)=N\CC(N)=O, C8H18N2O2Si

Frequencies (harmonic, cm-1): 22, 29, 42, 70, 92, 120, 124, 152, 161, 166, 171, 190, 212, 216, 223, 227, 262, 281, 314, 369, 386, 533, 541, 544, 577, 632, 676, 680, 682, 702, 705, 715, 723, 789, 813, 842, 872, 878, 881, 900, 988, 1059, 1107, 1134, 1142, 1175, 1180, 1213, 1242, 1290, 1291, 1298, 1310, 1346, 1395, 1455, 1457, 1458, 1461, 1462, 1469, 1473, 1477, 1487, 1513, 1516, 1592, 1722, 1766, 3026, 3027, 3028, 3040, 3044, 3070, 3082, 3108, 3110, 3110, 3111, 3112, 3120, 3123, 3127, 3160, 3588, 3740
Zero-point energy: 162.6 kcal/mol
Entropy at 298.15 K (vibrations below 60 cm^-1 counted as 60): 564.5 J/(mol K)
Rotational constants (GHz): 1.019, 0.381, 0.312

31
C8H18N2O2Si
C -2.1474 1.2682 -1.7127
O -0.9925 0.4556 -1.8784
C 0.0556 0.5777 -1.0208
C -0.0953 1.3718 0.2347
Si -0.5615 0.2692 1.7077
C -0.9868 1.3868 3.1409
C -2.0257 -0.8016 1.2612
C 0.9064 -0.7998 2.1179
N 1.1308 -0.0540 -1.2619
C 1.1803 -0.8645 -2.4656
C 2.4941 -1.6120 -2.6030
N 3.3634 -1.4330 -1.5848
O 2.7120 -2.3223 -3.5680
H -2.8159 0.9875 -2.5198
H -1.9011 2.3256 -1.8016
H -2.6370 1.0800 -0.7590
H -0.8065 2.1893 0.1311
H 0.8777 1.8052 0.4662
H -1.8448 2.0203 2.9108
H -1.2334 0.8029 4.0289
H -0.1487 2.0373 3.3950
H -2.9421 -0.2200 1.1537
H -2.2008 -1.5446 2.0410
H -1.8526 -1.3384 0.3267
H 0.6870 -1.4577 2.9600
H 1.1849 -1.4158 1.2625
H 1.7706 -0.1893 2.3844
H 1.0598 -0.2598 -3.3665
H 0.3833 -1.6110 -2.4893
H 3.1206 -0.7879 -0.8543
H 4.2656 -1.8659 -1.6369

## CO/C(C[Si](C)(C)C)=N\CCC#N, C9H18N2OSi

Frequencies (harmonic, cm-1): 19, 42, 52, 79, 96, 131, 137, 140, 158, 170, 174, 182, 196, 204, 216, 221, 259, 289, 365, 375, 409, 454, 562, 599, 623, 677, 679, 683, 702, 713, 727, 790, 803, 819, 844, 869, 870, 880, 902, 1014, 1052, 1082, 1126, 1141, 1182, 1187, 1214, 1242, 1271, 1288, 1291, 1298, 1304, 1358, 1383, 1452, 1456, 1457, 1462, 1470, 1471, 1472, 1476, 1487, 1509, 1514, 1515, 1711, 2295, 3025, 3027, 3030, 3046, 3056, 3065, 3067, 3105, 3107, 3110, 3112, 3113, 3114, 3118, 3121, 3121, 3130, 3159
Zero-point energy: 162.9 kcal/mol
Entropy at 298.15 K (vibrations below 60 cm^-1 counted as 60): 558.6 J/(mol K)
Rotational constants (GHz): 1.267, 0.386, 0.348

31
C9H18N2OSi
C -0.5098 -2.4540 -0.0398
O -1.1009 -1.1905 0.2515
C -0.6730 -0.0968 -0.4386
C 0.7640 -0.0132 -0.8276
Si 1.8718 0.5704 0.5942
C 1.9527 -0.7242 1.9387
C 3.5750 0.8619 -0.1121
C 1.1630 2.1502 1.2800
N -1.4539 0.8857 -0.6488
C -2.8437 0.7507 -0.2552
C -3.6764 0.3538 -1.4793
C -3.2602 -0.9436 -2.0128
N -2.9059 -1.9658 -2.4206
H -0.5855 -2.6734 -1.1035
H 0.5265 -2.4972 0.2912
H -1.0938 -3.1814 0.5145
H 1.1364 -0.9584 -1.2232
H 0.8418 0.7333 -1.6175
H 2.4305 -1.6410 1.5898
H 0.9547 -0.9768 2.2998
H 2.5309 -0.3544 2.7871
H 3.5555 1.6324 -0.8838
H 3.9822 -0.0477 -0.5561
H 4.2650 1.1883 0.6674
H 1.8198 2.5729 2.0419
H 1.0286 2.8935 0.4937
H 0.1864 1.9752 1.7325
H -3.0021 0.0262 0.5433
H -3.1968 1.7240 0.0821
H -3.5484 1.0974 -2.2651
H -4.7343 0.3026 -1.2237

## CO/C(C[Si](C)(C)C)=N\CCF, C8H18FNOSi

Frequencies (harmonic, cm-1): 27, 38, 59, 61, 97, 98, 132, 135, 140, 163, 173, 189, 194, 196, 222, 233, 251, 270, 331, 393, 503, 564, 628, 632, 680, 694, 700, 719, 723, 784, 800, 822, 845, 866, 881, 885, 1060, 1077, 1103, 1127, 1144, 1156, 1174, 1180, 1224, 1239, 1282, 1284, 1292, 1312, 1314, 1343, 1437, 1439, 1455, 1462, 1464, 1466, 1473, 1481, 1486, 1492, 1511, 1512, 1526, 1728, 3018, 3024, 3029, 3030, 3030, 3045, 3060, 3064, 3073, 3104, 3104, 3106, 3107, 3121, 3123, 3134, 3135, 3158
Zero-point energy: 158.5 kcal/mol
Entropy at 298.15 K (vibrations below 60 cm^-1 counted as 60): 559.1 J/(mol K)
Rotational constants (GHz): 0.923, 0.453, 0.340

30
C8H18FNOSi
C -1.9055 2.4610 1.5345
O -2.0000 1.5705 0.4309
C -0.9769 0.7075 0.1757
C 0.2165 0.6905 1.0761
Si 1.5911 -0.4986 0.5536
C 2.2657 -0.0363 -1.1207
C 2.9382 -0.2696 1.8349
C 1.0074 -2.2673 0.6008
N -1.0592 -0.0729 -0.8215
C -2.2573 0.0045 -1.6411
C -2.1320 -1.0392 -2.7236
F -3.2546 -0.9990 -3.5400
H -2.8400 3.0119 1.5446
H -1.0782 3.1583 1.4125
H -1.7937 1.9233 2.4743
H -0.0966 0.4317 2.0929
H 0.6410 1.6965 1.1499
H 1.5102 -0.1784 -1.8913
H 3.1344 -0.6496 -1.3663
H 2.5831 1.0078 -1.1407
H 2.5835 -0.5138 2.8377
H 3.7883 -0.9191 1.6205
H 3.3054 0.7579 1.8514
H 1.8423 -2.9494 0.4308
H 0.5727 -2.5131 1.5711
H 0.2538 -2.4412 -0.1648
H -2.3635 0.9936 -2.0925
H -3.1581 -0.1776 -1.0509
H -2.0617 -2.0381 -2.2953
H -1.2564 -0.8514 -3.3436